Computed conformers of ClC/C=C\Cc1cccs1 (gas phase, atoms numbered as in the SMILES, hydrogens last, from a machine-learned potential, ±0.4 kJ/mol)

| conformer | shape | ΔE (kJ/mol) |
| --- | --- | --- |
| 1 | Cl1-C2-C3-C4 -111°; C3-C4-C5-C6 -107°; C4-C5-C6-C7 -132° | 0.00 |
| 2 | Cl1-C2-C3-C4 -115°; C3-C4-C5-C6 101°; C4-C5-C6-C7 -39° | 0.19 |
| 3 | Cl1-C2-C3-C4 110°; C3-C4-C5-C6 -116°; C4-C5-C6-C7 -122° | 0.70 |
| 4 | Cl1-C2-C3-C4 -102°; C3-C4-C5-C6 111°; C4-C5-C6-C7 -65° | 0.97 |
| 5 | Cl1-C2-C3-C4 112°; C3-C4-C5-C6 103°; C4-C5-C6-C7 -100° | 3.56 |